## Tautomeric equilibria, computed (gas phase, 298.15 K, ±0.016 eV)

tautomer A: tautomer B, ΔH (A to B) (eV), ΔG (A to B) (eV)
CC(CCl)CC(=N)O: CC(CCl)CC(N)=O, -0.514, -0.535
CC(C=C(N)O)CCl: CC(CCl)CC(N)=O, -1.000, -1.024
CC(C=[N+]([O-])O)CCl: CC(CCl)C[N+](=O)[O-], -0.492, -0.482
CC(C=C(O)O)CF: CC(CF)CC(=O)O, -1.121, -1.138